**Conformers, calculated (gas phase, atoms numbered as in the SMILES, hydrogens last, ±0.1 kcal/mol)**

CC(=O)C[C@H]1O[C@H]1c1ccc(N)cc1:

conformer: shape | relative energy (kcal/mol)
1: C1-C2-C4-C5 162°; C2-C4-C5-O6 -148°; O6-C7-C8-C9 164°; C10-C11-N12-H24 27° | 0.00
2: C1-C2-C4-C5 165°; C2-C4-C5-O6 -151°; O6-C7-C8-C9 -11°; C10-C11-N12-H24 -27° | 0.02
3: C1-C2-C4-C5 170°; C2-C4-C5-O6 -153°; O6-C7-C8-C9 -16°; C10-C11-N12-H24 -156° | 0.05
4: C1-C2-C4-C5 173°; C2-C4-C5-O6 -153°; O6-C7-C8-C9 167°; C10-C11-N12-H24 27° | 0.07
5: C1-C2-C4-C5 -86°; C2-C4-C5-O6 73°; O6-C7-C8-C9 -178°; C10-C11-N12-H24 156° | 0.60

CC(=O)C[C@H]1O[C@@H]1c1ccc(N)cc1:

1: C1-C2-C4-C5 -82°; C2-C4-C5-O6 77°; O6-C7-C8-C9 160°; C10-C11-N12-H24 27° | 0.00
2: C1-C2-C4-C5 95°; C2-C4-C5-O6 -34°; O6-C7-C8-C9 -22°; C10-C11-N12-H24 156° | 0.09
3: C1-C2-C4-C5 -174°; C2-C4-C5-O6 -163°; O6-C7-C8-C9 161°; C10-C11-N12-H24 27° | 0.62
4: C1-C2-C4-C5 -179°; C2-C4-C5-O6 -159°; O6-C7-C8-C9 50°; C10-C11-N12-H24 -27° | 1.63

C=C/C=C/CCOC:

1: C1-C2-C3-C4 -180°; C3-C4-C5-C6 -121°; C4-C5-C6-O7 -64°; C5-C6-O7-C8 178° | 0.00
2: C1-C2-C3-C4 -180°; C3-C4-C5-C6 116°; C4-C5-C6-O7 177°; C5-C6-O7-C8 179° | 0.19
3: C1-C2-C3-C4 180°; C3-C4-C5-C6 0°; C4-C5-C6-O7 -180°; C5-C6-O7-C8 -180° | 0.78
4: C1-C2-C3-C4 -180°; C3-C4-C5-C6 6°; C4-C5-C6-O7 -70°; C5-C6-O7-C8 -180° | 1.02
5: C1-C2-C3-C4 179°; C3-C4-C5-C6 124°; C4-C5-C6-O7 61°; C5-C6-O7-C8 78° | 1.39

CCO[C@](O)(/C=C\F)Cc1nnc(C=O)s1:

1: C1-C2-O3-C4 -174°; C2-O3-C4-O5 60°; O3-C4-O5-H22 71°; O3-C4-C6-C7 -55°; O3-C4-C9-C10 -56°; hydrogen bond O5-H···N11 2.01 Å | 0.00
2: C1-C2-O3-C4 176°; C2-O3-C4-O5 60°; O3-C4-O5-H22 -93°; O3-C4-C6-C7 99°; O3-C4-C9-C10 53° | 2.20
3: C1-C2-O3-C4 180°; C2-O3-C4-O5 -51°; O3-C4-O5-H22 -71°; O3-C4-C6-C7 82°; O3-C4-C9-C10 55° | 3.41
4: C1-C2-O3-C4 180°; C2-O3-C4-O5 175°; O3-C4-O5-H22 73°; O3-C4-C6-C7 -92°; O3-C4-C9-C10 -52°; hydrogen bond O5-H···N11 2.01 Å | 3.51
5: C1-C2-O3-C4 -174°; C2-O3-C4-O5 -177°; O3-C4-O5-H22 -33°; O3-C4-C6-C7 -128°; O3-C4-C9-C10 -47° | 4.00

C=CCOc1cccc(CN)c1/C=C\c1ccccc1C(=O)OC:

1: C1-C2-C3-O4 -125°; C2-C3-O4-C5 -177°; C3-O4-C5-C6 -4°; C8-C9-C10-N11 -64°; C9-C10-N11-H35 -57° | 0.00
2: C1-C2-C3-O4 -1°; C2-C3-O4-C5 -84°; C3-O4-C5-C6 10°; C8-C9-C10-N11 -121°; C9-C10-N11-H35 -75° | 0.24
3: C1-C2-C3-O4 125°; C2-C3-O4-C5 179°; C3-O4-C5-C6 -4°; C8-C9-C10-N11 1°; C9-C10-N11-H35 -60° | 0.31
4: C1-C2-C3-O4 -121°; C2-C3-O4-C5 -175°; C3-O4-C5-C6 -3°; C8-C9-C10-N11 92°; C9-C10-N11-H35 176° | 0.56
5: C1-C2-C3-O4 -138°; C2-C3-O4-C5 84°; C3-O4-C5-C6 -12°; C8-C9-C10-N11 92°; C9-C10-N11-H35 177° | 1.57

c1cc2cnnnc2c2c1CCNC2:

1: differs in other angles | 0.00
2: differs in other angles | 0.51